Computed geometry (gas phase, Å, at the energy minimum)

27
C12H12FNO
F 2.0832 -4.0273 -0.5444
C -0.3511 -0.7295 -0.8032
H 1.7693 2.6756 -0.2019
H -0.8366 1.4436 2.7298
H -1.2871 0.8050 -1.9469
O -2.9586 2.0822 1.4168
H -0.7920 2.6585 -0.5543
H 0.4623 -0.4948 -2.7741
C 0.1452 1.4769 2.2794
H 0.4979 -3.2459 1.3310
H 1.8004 0.9297 -0.4118
C -2.2700 1.5339 0.5980
H 1.0041 1.4103 2.9331
H -0.9806 -1.2471 1.1808
C 0.4695 -1.0905 -1.8701
H 1.9394 -2.4945 -2.6136
C 0.4785 -2.6295 0.4448
C -0.3419 -1.5128 0.3510
C -1.1945 0.5055 -0.9018
H -3.3104 -0.0904 -0.3888
N -2.4815 0.4529 -0.2120
C 1.2883 -2.9490 -0.6306
H 2.4516 1.6475 1.0660
C 0.3087 1.6295 0.9637
C 1.6609 1.7244 0.3229
C 1.3002 -2.2026 -1.7940
C -0.8552 1.7384 0.0303

Structure: C=C(C)[C@@H]1C(=O)N[C@@H]1c1ccc(F)cc1

27
C12H12FNO
C -0.7536 -0.2009 0.2905
H -2.4238 -1.7176 0.1355
H -2.2537 3.4801 -1.0199
C -0.8344 1.8952 -1.2860
C 0.4522 -0.8886 0.8561
H -2.4412 2.1508 0.1258
C 0.1278 2.6990 -1.7449
H 1.0944 2.3103 -2.0339
C 0.8612 -2.1364 0.3882
C 2.0124 -2.7387 0.8817
N -1.7855 -1.0618 -0.2846
O -2.4121 -0.6910 -2.5251
H -2.9576 1.9420 -1.5401
C 2.3754 -0.8302 2.3279
H 2.9770 -0.3459 3.0822
C -2.1953 2.4002 -0.9084
F 3.8599 -2.6472 2.3258
H 0.3478 0.1302 -1.6001
H -1.1499 0.5164 1.0108
H -0.0361 3.7626 -1.8498
C -1.7551 -0.5088 -1.5364
C -0.5927 0.4281 -1.1394
H 0.9061 0.7202 2.2024
C 2.7486 -2.0697 1.8425
H 2.3389 -3.7073 0.5338
H 0.2725 -2.6442 -0.3634
C 1.2168 -0.2469 1.8286

Structure: C=C(C)[C@@H]1C(=O)N[C@H]1c1ccc(F)cc1

45
C16H23N5S
H 0.6467 -0.1360 3.3575
S 2.1367 3.6006 -0.1371
H -1.0966 -5.7394 -0.6922
C 0.4248 -0.5703 1.2585
H 0.9698 1.3162 1.6652
C 0.3674 1.6204 -2.6845
H -2.9456 1.7102 0.7049
H 0.5566 1.0192 -3.5728
C -0.3348 -3.1328 2.0781
C -1.9037 2.0229 0.7322
H 2.3592 -0.0138 -2.4756
H -0.7675 -2.5845 -1.9851
C 0.2538 1.4196 -0.2580
C 0.0174 -2.1623 3.0075
N 0.8619 0.7052 0.8716
C 1.4352 5.1257 0.2403
H -0.6135 -4.1143 2.4251
C -0.3439 3.8460 0.2807
H -0.6895 1.8603 -2.6357
C -0.3364 -3.5144 -1.6194
H -1.4839 -5.2908 0.9593
H 0.1581 -1.2734 -0.7286
H -2.3667 3.8087 -0.3794
H 0.2088 -5.5205 0.4892
H 0.9417 2.5528 -2.7749
C 0.3829 -0.8833 2.6204
H -1.5090 1.7721 1.7270
H 0.0008 -2.4138 4.0591
C 0.0857 -1.5389 0.3132
H -1.4380 0.3426 -0.3489
C -0.7659 -5.1447 0.1549
H 2.8121 1.4251 -1.5633
H -2.1608 4.0880 1.3499
C -1.7847 3.5211 0.4985
N 0.7498 0.8461 -1.5111
C 0.5744 2.8880 -0.0450
N -0.7231 -3.7538 -0.2443
H 0.7518 -3.4625 -1.7504
N 0.1488 5.1207 0.4332
C -0.3250 -2.8232 0.7090
N -1.1982 1.3260 -0.3364
C 2.1696 0.5342 -1.5528
H 2.4495 -0.0891 -0.7098
H 2.0470 6.0119 0.3048
H -0.7237 -4.3219 -2.2348

Structure: CN(C)c1cccc(N[C@@]2(N(C)C)NCCc3ncsc32)c1

23
C10H12O
H -3.3659 3.8328 0.1878
C 1.1810 -1.2746 0.8814
C 0.5624 -0.8222 -1.3824
H 0.6482 -1.0293 -2.4414
C -2.7699 3.1974 0.8408
C 0.3328 -0.2771 1.3154
C -0.4126 0.4672 0.3946
H -2.1013 3.8268 1.4240
H -3.4373 2.6753 1.5229
C 1.3181 -1.5684 -0.4837
H 0.2249 -0.0522 2.3668
O -1.2150 1.4259 0.9245
H 3.7053 -4.0770 -0.7527
H 3.2224 -3.1864 0.7864
C -0.2980 0.1918 -0.9629
H -2.6406 1.5630 -0.5607
H 1.7402 -1.8394 1.6139
H 2.1464 -2.7975 -2.0564
C -1.9784 2.2109 0.0198
H -1.3081 2.7259 -0.6739
H -0.8599 0.7474 -1.6970
C 3.0904 -3.3281 -0.2770
C 2.2150 -2.6121 -0.9900

Structure: C=Cc1ccc(OCC)cc1

15
C5H8BrN
H 0.6896 -2.0333 -0.9347
C -0.7670 1.0598 -0.3103
C 0.5064 -0.9732 -1.1022
H 0.0750 -0.8566 -2.0957
H -1.4564 1.4389 0.4429
C -0.4326 -0.4122 -0.0384
Br -1.0186 -0.1276 2.7730
H 0.4454 -1.6525 1.4969
H -1.3768 -0.9586 -0.0662
C 0.1943 -0.6104 1.3286
C 0.4335 1.8968 -0.3006
H 1.4646 -0.4533 -1.0867
H -1.2460 1.1579 -1.2840
H 1.0801 0.0059 1.4609
N 1.4084 2.5184 -0.2835

Structure: C[C@@H](CBr)CC#N

20
C6H10N2O2
H -0.3947 -1.6112 -3.1834
H -1.2301 2.7683 1.4353
N -0.5688 -0.5668 -0.8655
O -3.0434 0.8018 0.4436
H 1.9134 0.1789 1.8445
C -1.8660 0.8500 0.6914
H -1.3948 -0.5686 -1.4381
H 1.3335 -1.2167 -3.2464
C 1.1057 0.8527 2.1241
C -0.6830 -0.1100 0.4881
H 0.5410 0.4100 2.9442
C 0.2120 1.0763 0.9323
H 0.7584 1.4928 0.0866
C 0.5617 -1.7336 -2.6806
N -1.0429 1.8074 1.2007
C 0.5630 -1.2002 -1.2720
H -0.6506 -0.9329 1.2036
H 1.5356 1.7917 2.4715
O 1.5266 -1.3016 -0.5312
H 0.8234 -2.7882 -2.6486

Structure: CC(=O)N[C@@H]1C(=O)N[C@H]1C